**Effects of one substituent, computed (isolated molecules, 298.15 K, machine-learned potential, ±0.6 kcal/mol)**

Bond dissociation enthalpy

substituent: molecule; product; bond dissociation enthalpy (kcal/mol)
aminomethyl: CN(C)c1cccc(NC(=O)CCN)c1; CN(C)c1[c]ccc(NC(=O)CCN)c1 + [H]; 111.8
carbamoyl: CN(C)c1cccc(NC(=O)CC(N)=O)c1; CN(C)c1[c]ccc(NC(=O)CC(N)=O)c1 + [H]; 111.9
methoxycarbonyl: COC(=O)CC(=O)Nc1cccc(N(C)C)c1; COC(=O)CC(=O)Nc1cc[c]c(N(C)C)c1 + [H]; 111.9
carboxy: CN(C)c1cccc(NC(=O)CC(=O)O)c1; CN(C)c1[c]ccc(NC(=O)CC(=O)O)c1 + [H]; 111.9
cyclopropyl: CN(C)c1cccc(NC(=O)CC2CC2)c1; CN(C)c1[c]ccc(NC(=O)CC2CC2)c1 + [H]; 112.0
ethyl: CCCC(=O)Nc1cccc(N(C)C)c1; CCCC(=O)Nc1cc[c]c(N(C)C)c1 + [H]; 112.0
ethynyl: C#CCC(=O)Nc1cccc(N(C)C)c1; C#CCC(=O)Nc1cc[c]c(N(C)C)c1 + [H]; 112.0
fluoro: CN(C)c1cccc(NC(=O)CF)c1; CN(C)c1[c]ccc(NC(=O)CF)c1 + [H]; 112.0
bromo: CN(C)c1cccc(NC(=O)CBr)c1; CN(C)c1[c]ccc(NC(=O)CBr)c1 + [H]; 112.0
methylsulfonyl: CN(C)c1cccc(NC(=O)CS(C)(=O)=O)c1; CN(C)c1[c]ccc(NC(=O)CS(C)(=O)=O)c1 + [H]; 112.1
nitro: CN(C)c1cccc(NC(=O)C[N+](=O)[O-])c1; CN(C)c1[c]ccc(NC(=O)C[N+](=O)[O-])c1 + [H]; 112.1
acetoxy: CC(=O)OCC(=O)Nc1cccc(N(C)C)c1; CC(=O)OCC(=O)Nc1cc[c]c(N(C)C)c1 + [H]; 112.2

Deprotonation enthalpy

substituent: molecule; product; deprotonation enthalpy (kcal/mol)
chloro: O=C(NCCl)NCBr; O=C([N-]CCl)NCBr; 336.0
hydroxymethyl: O=C(NCBr)NCCO; O=C([N-]CCO)NCBr; 340.2
acetamido: CC(=O)NCNC(=O)NCBr; CC(=O)NC[N-]C(=O)NCBr; 340.6
acetyl: CC(=O)CNC(=O)NCBr; CC(=O)C[N-]C(=O)NCBr; 340.6
formyl: O=CCNC(=O)NCBr; O=CC[N-]C(=O)NCBr; 341.3
methylthio: CSCNC(=O)NCBr; CSC[N-]C(=O)NCBr; 341.4
ethynyl: C#CCNC(=O)NCBr; C#CC[N-]C(=O)NCBr; 342.8
acetoxy: CC(=O)OCNC(=O)NCBr; CC(=O)OC[N-]C(=O)NCBr; 343.2
phenyl: O=C(NCBr)NCc1ccccc1; O=C([N-]Cc1ccccc1)NCBr; 343.5
methoxycarbonyl: COC(=O)CNC(=O)NCBr; COC(=O)C[N-]C(=O)NCBr; 344.0
methoxy: COCNC(=O)NCBr; COC[N-]C(=O)NCBr; 344.1
vinyl: C=CCNC(=O)NCBr; C=CC[N-]C(=O)NCBr; 345.0

Proton affinity

substituent: molecule; product; proton affinity (kcal/mol)
nitro: NC(=O)COC(=O)c1cccc([N+](=O)[O-])c1; NC(=O)COC(=[OH+])c1cccc([N+](=O)[O-])c1; 196.9
chloro: NC(=O)COC(=O)c1cccc(Cl)c1; NC(=O)COC(=[OH+])c1cccc(Cl)c1; 201.8
methylthio: CSc1cccc(C(=O)OCC(N)=O)c1; CSc1cccc(C(=[OH+])OCC(N)=O)c1; 205.8
methyl: Cc1cccc(C(=O)OCC(N)=O)c1; Cc1cccc(C(=[OH+])OCC(N)=O)c1; 206.4
acetamido: CC(=O)Nc1cccc(C(=O)OCC(N)=O)c1; CC(=O)Nc1cccc(C(=[OH+])OCC(N)=O)c1; 208.2
dimethylamino: CN(C)c1cccc(C(=O)OCC(N)=O)c1; CN(C)c1cccc(C(=[OH+])OCC(N)=O)c1; 218.4